## Molecules heated until they break, 1.5 ps at each temperature, computed

SMILES,first breaks at (K),bonds broken,pieces
NBC1CC12CC2C12CC(C(=O)O/C=C/[SiH3])(C1)C2,4000,8 C–C and C–O,"C3H6BN, C2H5OSi, C3H4, C3H3, CH2 and CO"
O=C(N=NC1COCCOC(N=NC(=O)OC23CC(C45CC6CC(CC(C6)C4)C5)(C2)C3)CO1)OC12CC(C34CC5CC(CC(C5)C3)C4)(C1)C2,2500,"3 C–C, C–H, 4 C–N and 2 C–O","C16H20O2, C15H21O, C6H10O3, 2 N2, CO (carbon monoxide) and H"
C=CBC1CC(C/N=N/c2ccc(NO)cc2)C1C(=O)OPOO[N+](=O)[O-],1800,O–O,C14H18BN3O4P and NO3
CSSC(=O)C1CC12CC2[SiH2]C(=O)O,2500,2 C–C and C–S,"C6H9O2Si, CH3S2 and CO"
O=C(O[N+](=O)[O-])C(=O)c1cc(C(=O)C(=O)O[N+](=O)[O-])c2c(C(=O)C(=O)O[N+](=O)[O-])c(C(=O)C(=O)O[N+](=O)[O-])c(C(=O)C(=O)O[N+](=O)[O-])c(C(=O)C(=O)O[N+](=O)[O-])c2c1C(=O)C(=O)O[N+](=O)[O-],1800,4 C–C and 5 N–O,"C20HN2O17, 4 CO2 and 5 NO2"
CB1N(C)B(C)N(C)B(C)N1C,4000,C–N,C5H15B3N3 and CH3
O=[N+]([O-])/N=N/O[PH]1=NP(O/N=N/[N+](=O)[O-])(O/N=N/[N+](=O)[O-])=NP(O/N=N/[N+](=O)[O-])(O/N=N/[N+](=O)[O-])=N1,1000,"N=P, 5 N–N and 5 N–O","P3HN3O5, 5 NO2 and 5 N2"
O=C/C=C/C(F)(F)OOC12CC(OOC(F)(F)/C=C/C=O)(C1)C2,1800,C–C and O–O,C9H9F2O4 and C4H3F2O2
CC(C)([SiH3])ON=NC12c3ccccc3C(C(F)(F)/C=C/C34CC5CC(CC(C5)C3)C4)(c3ccc(P[SiH2]C=O)cc31)c1cc(N=[N+]=[N-])ccc12,1800,C–N and N–O,"C34H31F2N3OPSi, C3H9OSi and N2 (nitrogen)"
COC(=O)C12CC(OC(=O)C3C(C#C/C=C/[N+](=O)[O-])C(Br)C3C34CC5CC(CC(C5)C3)C4)(C1)C2,3200,"C–C, C–H and C–O",C26H29BrNO6 and H
NOOC1CC(OON)C1,1800,2 C–C and 2 O–O,"C2H5NO2, C2H3O and H2NO"
CSSNC(=O)Nc1ccc2c(C(F)(F)PN=[N+]=[N-])c(-c3ccc(C4CCCCC4)cc3)c(C(=O)O)cc2c1,2500,N=N,C26H26F2N3O3PS2 and N2 (nitrogen)
CC(C)(SNO)P1(C[SiH2]C=O)=N[PH2]=N[PH2]=N1,3200,"C–Si, N–O and Si–H","C4H14N4P3SSi, CH2O and HO"
O=CNNC1CC12CC2NNC=O,3200,"3 C–C, C–H, N–H and N–N","C5H8N2O, CHNO, CHN and 2 H"
CC(C)(C(=O)NC(=O)O)C12CC3CC(C(C)(C)C(=O)NC(=O)O)(C1)CC(C(C)(C)C(=O)NC(=O)O)(C3)C2,3200,"C–C, C–H, 2 C–N and 2 O–H","C22H33N3O5, CH3, 2 CO2 and H"
O=C([SiH3])C1C(P/C=C/Cl)CC1SO/C=C/Br,3200,"C–C, C–P and O–S","C5H8OSSi, C2H3ClP and C2H2BrO"
O=C(NN[SiH3])NC(=O)C(C(=O)NC(=O)NN[SiH3])C(=O)NC(=O)NN[SiH3],4000,"2 C–C, 6 C–N, 3 N–H, N–N, N–Si and Si–H","SiH5N2, C2H3NO, 3 CHNO, SiH2N, H3Si and 6 other small pieces"
O=C(S)NC(=O)NC(=O)c1cc(O)c2ccc3cccc4ccc1c2c34,3200,C–N,C17H9O2 and C2H3N2O2S
CC(C)(OOOC(=O)c1ccc2c(c1)C1c3ccccc3C2c2cc([SiH2]Cl)ccc21)C(=O)O,1800,C–C and O–O,"C21H14ClO3Si, C3H6O and CHO2"
COSOC(=O)C(=O)C12C3C4C1(C(=O)C(=O)OSOC)C1(C(=O)C(=O)OSOC)C2C3(C(=O)C(=O)OSOC)C41C(=O)C(=O)OSOC,2500,"10 C–C, C–H, 4 C–O and 2 O–S","C13H5O6S, 2 CH3O2S, S2O2, 2 CH3, 2 CO2 and 5 other small pieces"


SMILES	first breaks at (K)	bonds broken	pieces
O=S(=O)(C=CP)c1ccccc1	3200	C–P and 2 C–S	C6H5, C2H2, SO2 and H2P
C=CC1CC12CC2C(=O)N[SiH2]C12CC(N=[N+]=[N-])(C1)C2	2500	3 C–C, C–Si and N=N	C8H12NOSi, C5H6N and N2
[N-]=[N+]=Nc1ccc(SSN=NC23CC(BCl)(C2)C3)cc1	1000	N–S	C5H7BClN2 and C6H4N3S2
NC1COC(PC#CC[SiH3])COCCO1	3200	C–H and C–P	C6H12NO3 and C3H6PSi


| SMILES | first breaks at (K) | bonds broken | pieces |
| --- | --- | --- | --- |
| FC#CSc1cc2ccc3c(SC#CF)cc(SC#CF)c4ccc(c1SC#CF)c2c34 | 4000 | 3 C–H, 3 C–S and C≡C | C20H6F2S2, C2FS, CS and CF |
| c1ccc2ccccc2c1 | none up to 4000 | none | C10H8 |
| O=C(Cl)NNC=CB1NBNBN1C=CNNC(=O)Cl | 3200 | C–Cl and N–N | C5H11B3ClN6O, CHNO and Cl |
| CC(C)(SSc1ccc2ccc(SSC(C)(C)C(=O)O)c(SSC(C)(C)C(=O)O)c2c1)C(=O)O | 3200 | C–C, C–O, 2 C–S and S–S | C10H5S5, 2 C4H7O2, C3H6S, CO and HO |
| O=C(P)C12CC3(C(=O)P)CC(C(=O)P)(C1)CC(C(=O)P)(C2)C3 | 3200 | 2 C–C and C–P | C13H18O3P3, H2P and CO |
| O=CC12CC(OCC(=O)O)(C1)C2 | 4000 | 5 C–C, 2 C–H, 2 C–O and O–H | C4H5O, C2HO, CHO, CO (carbon monoxide) and 3 H |
| CC(C)(C)OC(=O)c1ccc(B2NBNB(c3ccccc3)N2C#CPPC(=O)O)cc1 | 3200 | 2 C–C and C–O | C15H15B3N3O2P2, C3H6O, CH3 and CO (carbon monoxide) |
| O=C(OC12CC3CC(CC(C3)C1)C2)C12CC(C(=O)OC34CC5CC(CC(C5)C3)C4)(C1)C2 | 4000 | C=O, 11 C–C, 2 C–H and 2 C–O | C10H15, C7H11, C5H6O, C3H4, CO2 and CO (carbon monoxide) |


SMILES	first breaks at (K)	bonds broken	pieces
[SiH3]SSC1CCCC(SS[SiH3])C1	4000	2 C–H, 2 C–S, 3 Si–H, S–S and S–Si	C6H8, SiH2S2, SiHS, HS, H2 and 2 H
NC(F)(F)PSC12CC3CC(C1)CC(SPC(N)(F)F)(C3)C2	3200	C–F and C–P	C11H18F3NP2S2 and CH2FN
[N-]=[N+]=NNC(=O)/C=C/C(F)(F)C12CC3(C(F)(F)/C=C/C(=O)NN=[N+]=[N-])CC(C(F)(F)/C=C/C(=O)NN=[N+]=[N-])(C1)CC(C(F)(F)/C=C/C(=O)NN=[N+]=[N-])(C2)C3	1800	2 C–N, 2 N=N and N–H	C26H22F8N8O4, HN2, 3 N2 and H
O=CNOOc1ccc2c(c1)C1(OONC=O)c3ccccc3C2(OONC=O)c2ccc(OONC=O)cc21	1000	2 O–O	C22H14N2O8 and 2 CH2NO2
C#CNC(=O)CNC(=O)O	none up to 4000	none	C5H6N2O3
PC12C3C4C5C3C1C5(P)C42	4000	6 C–C and C–P	C8H8P and H2P
c1ccc(-c2c(-c3ccccc3)c(-c3ccccc3)c3c(-c4ccccc4)c(-c4ccccc4)c(-c4ccccc4)c(-c4ccccc4)c3c2-c2ccccc2)cc1	none up to 4000	none	C58H40
CC(C)(P)C#CC1COCCOC(C#CC(C)(C)P)CO1	4000	2 C–C, C–H, 2 C–O and 2 C–P	C6H7O, C4H6O, C5H6, CH2O, 2 H2P and H